Bond lengths and angles (calculated, isolated molecules, atoms numbered as in the SMILES, hydrogens last):

**c1cnc2nncnc2n1**

bond: length (Å)
- C1:C2: 1.428
- C2:N3: 1.305
- N3:C4: 1.360
- C4:N5: 1.359
- N5:N6: 1.297
- N6:C7: 1.366
- C7:N8: 1.310
- N8:C9: 1.347
- C9:N10: 1.362
- N10:C1: 1.306
- C9:C4: 1.405

angle: value (degrees)
- C2-C1-N10: 123.2
- C1-C2-N3: 122.8
- C2-N3-C4: 114.8
- N3-C4-N5: 116.2
- N3-C4-C9: 122.4
- N5-C4-C9: 121.4
- C4-N5-N6: 118.0
- N5-N6-C7: 118.7
- N6-C7-N8: 127.5
- C7-N8-C9: 114.3
- N8-C9-N10: 118.1
- N8-C9-C4: 120.1
- N10-C9-C4: 121.8
- C9-N10-C1: 114.9

**C#C[C@@H]1CO[C@@H]([C@@](O)(F)C(N)=O)S1**

bond: length (Å)
- C1#C2: 1.205
- C2-C3: 1.453
- C3-C4: 1.528
- C4-O5: 1.415
- O5-C6: 1.406
- C6-C7: 1.519
- C7-O8: 1.357
- C7-F9: 1.390
- C7-C10: 1.546
- C10-N11: 1.339
- C10=O12: 1.218
- C6-S13: 1.839
- S13-C3: 1.828

angle: value (degrees)
- C1-C2-C3: 178.9
- C2-C3-C4: 112.9
- C2-C3-S13: 112.1
- C4-C3-S13: 103.0
- C3-C4-O5: 106.4
- C4-O5-C6: 108.7
- O5-C6-C7: 110.6
- O5-C6-S13: 107.9
- C7-C6-S13: 110.5
- C6-C7-O8: 108.1
- C6-C7-F9: 106.8
- C6-C7-C10: 116.7
- O8-C7-F9: 110.5
- O8-C7-C10: 108.8

**C[Si](C)(C)c1ccnnc1**

bond: length (Å)
- C1-Si2: 1.864
- Si2-C3: 1.865
- Si2-C4: 1.865
- Si2-C5: 1.882
- C5:C6: 1.385
- C6:C7: 1.394
- C7:N8: 1.329
- N8:N9: 1.335
- N9:C10: 1.330
- C10:C5: 1.404

angle: value (degrees)
- C1-Si2-C3: 110.8
- C1-Si2-C4: 110.8
- C1-Si2-C5: 108.3
- C3-Si2-C4: 110.3
- C3-Si2-C5: 108.3
- C4-Si2-C5: 108.3
- Si2-C5-C6: 124.1
- Si2-C5-C10: 121.6
- C6-C5-C10: 114.3
- C5-C6-C7: 118.4
- C6-C7-N8: 123.8
- C7-N8-N9: 118.9
- N8-N9-C10: 119.2
- N9-C10-C5: 125.4

**N#C[C@@H]1[C@@H](C(N)=O)CN1/C=C/c1ccccc1**

bond: length (Å)
- N1#C2: 1.156
- C2-C3: 1.462
- C3-C4: 1.548
- C4-C5: 1.510
- C5-N6: 1.355
- C5=O7: 1.216
- C4-C8: 1.546
- C8-N9: 1.469
- N9-C10: 1.388
- C10=C11: 1.341
- C11-C12: 1.465
- C12:C13: 1.400
- C13:C14: 1.388
- C14:C15: 1.392
- C15:C16: 1.390
- C16:C17: 1.389
- N9-C3: 1.470
- C17:C12: 1.399

angle: value (degrees)
- N1-C2-C3: 178.8
- C2-C3-C4: 117.4
- C2-C3-N9: 115.4
- C4-C3-N9: 88.6
- C3-C4-C5: 114.7
- C3-C4-C8: 85.8
- C5-C4-C8: 115.8
- C4-C5-N6: 115.6
- C4-C5-O7: 121.3
- N6-C5-O7: 123.1
- C4-C8-N9: 88.7
- C8-N9-C10: 122.8
- C8-N9-C3: 91.5
- C10-N9-C3: 121.4

**N#C[C@@H]1[C@@H](C(N)=O)CN1/C=C\c1ccccc1**

bond: length (Å)
- N1#C2: 1.157
- C2-C3: 1.463
- C3-C4: 1.544
- C4-C5: 1.509
- C5-N6: 1.355
- C5=O7: 1.216
- C4-C8: 1.546
- C8-N9: 1.479
- N9-C10: 1.393
- C10=C11: 1.343
- C11-C12: 1.468
- C12:C13: 1.399
- C13:C14: 1.389
- C14:C15: 1.392
- C15:C16: 1.391
- C16:C17: 1.390
- N9-C3: 1.469
- C17:C12: 1.399

angle: value (degrees)
- N1-C2-C3: 178.6
- C2-C3-C4: 117.0
- C2-C3-N9: 115.3
- C4-C3-N9: 89.5
- C3-C4-C5: 114.6
- C3-C4-C8: 86.1
- C5-C4-C8: 115.5
- C4-C5-N6: 115.5
- C4-C5-O7: 121.4
- N6-C5-O7: 123.1
- C4-C8-N9: 89.0
- C8-N9-C10: 122.6
- C8-N9-C3: 91.3
- C10-N9-C3: 118.8

**N#C[C@@H]1[C@H](C(N)=O)CN1/C=C/c1ccccc1**

bond: length (Å)
- N1#C2: 1.156
- C2-C3: 1.462
- C3-C4: 1.556
- C4-C5: 1.517
- C5-N6: 1.358
- C5=O7: 1.214
- C4-C8: 1.546
- C8-N9: 1.473
- N9-C10: 1.394
- C10=C11: 1.340
- C11-C12: 1.465
- C12:C13: 1.400
- C13:C14: 1.388
- C14:C15: 1.392
- C15:C16: 1.390
- C16:C17: 1.389
- N9-C3: 1.473
- C17:C12: 1.398

angle: value (degrees)
- N1-C2-C3: 179.1
- C2-C3-C4: 120.1
- C2-C3-N9: 115.3
- C4-C3-N9: 88.2
- C3-C4-C5: 115.0
- C3-C4-C8: 85.1
- C5-C4-C8: 115.2
- C4-C5-N6: 115.5
- C4-C5-O7: 121.0
- N6-C5-O7: 123.5
- C4-C8-N9: 88.7
- C8-N9-C10: 122.7
- C8-N9-C3: 90.8
- C10-N9-C3: 120.9